Bond strengths, computed (gas phase, 298.15 K, ±0.02 eV):

C=CC(C)CCBr:

bond,radicals formed,bond dissociation enthalpy (eV)
C-Br,[CH2]CC(C)C=C + [Br],3.118
C-C,C=C[CH]C + [CH2]CBr,3.142
C-C,C=C[CH]CCBr + [CH3],3.304
C-H,C=C[C](C)CCBr + [H],3.638
C-C,[CH2]C(C)C=C + [CH2]Br,3.949
C-H,C=CC(C)[CH]CBr + [H],4.193
C-H,C=CC(C)C[CH]Br + [H],4.297
C-C,[CH]=C + C[CH]CCBr,4.336
C-H,[CH2]C(C=C)CCBr + [H],4.423
C-H,C=[C]C(C)CCBr + [H],4.678
C-H,[CH]=CC(C)CCBr + [H],4.834

C#Cc1nc2ccc(OC(C)=O)cc2[nH]1:

bond,radicals formed,bond dissociation enthalpy (eV)
C-O,C#Cc1nc2ccc([O])cc2[nH]1 + C[C]=O,3.158
C-C,C#Cc1nc2ccc(O[C]=O)cc2[nH]1 + [CH3],4.043
N-H,C#CC1=Nc2ccc(OC(C)=O)cc2[N]1 + [H],4.259
C-H,C#Cc1nc2ccc(OC([CH2])=O)cc2[nH]1 + [H],4.268
C-O,C#Cc1nc2cc[c]cc2[nH]1 + CC([O])=O,4.334
C-H,C#Cc1nc2ccc(OC(C)=O)[c]c2[nH]1 + [H],4.934
C-H,C#Cc1nc2c[c]c(OC(C)=O)cc2[nH]1 + [H],4.973
C-H,C#Cc1nc2[c]cc(OC(C)=O)cc2[nH]1 + [H],4.989
C-H,[C]#Cc1nc2ccc(OC(C)=O)cc2[nH]1 + [H],5.605
C-C,[C]#C + CC(=O)Oc1ccc2n[c][nH]c2c1,6.153